**Bond lengths and angles (computed, isolated molecules, atoms numbered as in the SMILES, hydrogens last)**

**C=CC1=CCCC1**

| bond | length (Å) |
| --- | --- |
| C1=C2 | 1.339 |
| C2-C3 | 1.452 |
| C3=C4 | 1.343 |
| C4-C5 | 1.502 |
| C5-C6 | 1.540 |
| C6-C7 | 1.538 |
| C7-C3 | 1.509 |

| angle | value (degrees) |
| --- | --- |
| C1-C2-C3 | 124.2 |
| C2-C3-C4 | 125.4 |
| C2-C3-C7 | 123.7 |
| C4-C3-C7 | 110.8 |
| C3-C4-C5 | 112.3 |
| C4-C5-C6 | 102.8 |
| C5-C6-C7 | 105.4 |
| C6-C7-C3 | 103.3 |

**C#C/C(CC(N)=O)=N\C**

| bond | length (Å) |
| --- | --- |
| C1#C2 | 1.207 |
| C2-C3 | 1.447 |
| C3-C4 | 1.510 |
| C4-C5 | 1.525 |
| C5-N6 | 1.346 |
| C5=O7 | 1.218 |
| C3=N8 | 1.276 |
| N8-C9 | 1.449 |

| angle | value (degrees) |
| --- | --- |
| C1-C2-C3 | 176.9 |
| C2-C3-C4 | 113.0 |
| C2-C3-N8 | 123.7 |
| C4-C3-N8 | 123.4 |
| C3-C4-C5 | 122.5 |
| C4-C5-N6 | 117.8 |
| C4-C5-O7 | 118.4 |
| N6-C5-O7 | 123.8 |
| C3-N8-C9 | 120.1 |

**CN(C)NC(=S)NCC#N**

| bond | length (Å) |
| --- | --- |
| C1-N2 | 1.457 |
| N2-C3 | 1.460 |
| N2-N4 | 1.403 |
| N4-C5 | 1.365 |
| C5=S6 | 1.661 |
| C5-N7 | 1.343 |
| N7-C8 | 1.444 |
| C8-C9 | 1.464 |
| C9#N10 | 1.155 |

| angle | value (degrees) |
| --- | --- |
| C1-N2-C3 | 111.8 |
| C1-N2-N4 | 109.3 |
| C3-N2-N4 | 110.2 |
| N2-N4-C5 | 119.5 |
| N4-C5-S6 | 121.4 |
| N4-C5-N7 | 114.4 |
| S6-C5-N7 | 124.1 |
| C5-N7-C8 | 121.4 |
| N7-C8-C9 | 109.2 |
| C8-C9-N10 | 179.3 |